Isomers (computed, gas phase, 298.15 K)

C8H5ClO3 (±0.5 kcal/mol)

{"isomer": "C#Cc1oc(Cl)cc1OC(C)=O", "enthalpy_above_the_lowest_of_these_kcal_per_mol": 64.9}
{"isomer": "O=C(O)C(=O)c1ccc(Cl)cc1", "enthalpy_above_the_lowest_of_these_kcal_per_mol": 0.0}

C17H30N2 (±0.3 kcal/mol)

{"isomer": "C(=N/[C@@H]1CC[C@@H]2CCCN[C@H]2C1)/C1CCCCCC1", "enthalpy_above_the_lowest_of_these_kcal_per_mol": 13.8}
{"isomer": "C(=N/[C@@H]1CC[C@@H]2CCCN[C@@H]2C1)/C1CCCCCC1", "enthalpy_above_the_lowest_of_these_kcal_per_mol": 9.7}
{"isomer": "C(=N/[C@@H]1CC[C@H]2CCCN[C@@H]2C1)/C1CCCCCC1", "enthalpy_above_the_lowest_of_these_kcal_per_mol": 7.4}
{"isomer": "C(=N\\[C@@H]1CC[C@@H]2CCCN[C@@H]2C1)/C1CCCCCC1", "enthalpy_above_the_lowest_of_these_kcal_per_mol": 0.0}

C10H13F3O2 (±0.2 kcal/mol)

{"isomer": "O=C[C@@H]1CCC[C@@H]2C[C@@]2(OC(F)(F)F)C1", "enthalpy_above_the_lowest_of_these_kcal_per_mol": 12.7}
{"isomer": "O=C[C@@H]1CCC[C@H]2C[C@]2(OC(F)(F)F)C1", "enthalpy_above_the_lowest_of_these_kcal_per_mol": 11.9}
{"isomer": "O=C[C@@H]1CCC[C@H]2C[C@@]2(OC(F)(F)F)C1", "enthalpy_above_the_lowest_of_these_kcal_per_mol": 1.2}
{"isomer": "O=C[C@@H]1CCC[C@@H]2C[C@]2(OC(F)(F)F)C1", "enthalpy_above_the_lowest_of_these_kcal_per_mol": 0.0}

C13H22OS2 (±0.3 kcal/mol)

{"isomer": "OCC[C@@H]1C[C@H]2CCSC[C@@]23SCC[C@@H]3C1", "enthalpy_above_the_lowest_of_these_kcal_per_mol": 16.5}
{"isomer": "OCC[C@@H]1C[C@H]2CCSC[C@@]23SCC[C@H]3C1", "enthalpy_above_the_lowest_of_these_kcal_per_mol": 1.3}
{"isomer": "OCC[C@@H]1C[C@H]2CCSC[C@]23SCC[C@@H]3C1", "enthalpy_above_the_lowest_of_these_kcal_per_mol": 0.1}
{"isomer": "OCC[C@@H]1C[C@@H]2CCSC[C@@]23SCC[C@H]3C1", "enthalpy_above_the_lowest_of_these_kcal_per_mol": 0.0}

C10H15N5O2S2 (±0.8 kcal/mol)

{"isomer": "Cn1cccc1N(C(C)(C)C)S(=O)(=O)c1nnns1", "enthalpy_above_the_lowest_of_these_kcal_per_mol": 16.7}
{"isomer": "O=C(NNc1cc(/C=N\\O)sn1)N[C@@H]1CCCSC1", "enthalpy_above_the_lowest_of_these_kcal_per_mol": 0.0}

C18H26N2OS (±0.9 kcal/mol)

{"isomer": "O=C(N[C@@H]1CC[C@H]2CCCCC[C@@H]2C1)c1csc2c1CCN2", "enthalpy_above_the_lowest_of_these_kcal_per_mol": 13.2}
{"isomer": "CC(C)(C)[C@@H]1C[C@@H]2S[C@@H](NC(=O)c3ccccc3)C[C@@H]2CN1", "enthalpy_above_the_lowest_of_these_kcal_per_mol": 0.0}

C9H11ClN12O2 (±0.3 kcal/mol)

{"isomer": "NNc1cc2c(nn1)nc(/N=N\\c1nnn[nH]1)n2[C@@H](Cl)CC(O)O", "enthalpy_above_the_lowest_of_these_kcal_per_mol": 3.4}
{"isomer": "NNc1cc2c(nn1)nc(/N=N/c1nnn[nH]1)n2[C@@H](Cl)CC(O)O", "enthalpy_above_the_lowest_of_these_kcal_per_mol": 0.0}

C14H16BN3O5 (±0.3 kcal/mol)

{"isomer": "COc1ccc(NC(=O)[C@@]23CC[C@@]2(C#CB(O)O)CCO3)nn1", "enthalpy_above_the_lowest_of_these_kcal_per_mol": 33.3}
{"isomer": "COc1ccc(NC(=O)[C@@]23CC[C@]2(C#CB(O)O)CCO3)nn1", "enthalpy_above_the_lowest_of_these_kcal_per_mol": 0.0}